# Vibrations (calculated, gas phase, harmonic)

## CC(C)[C@@](N)(C#N)CB(O)O, C6H13BN2O2

Harmonic vibrations (cm^-1): 50, 75, 87, 128, 151, 193, 229, 245, 281, 298, 314, 330, 365, 373, 416, 470, 499, 538, 575, 608, 653, 673, 715, 810, 819, 878, 915, 941, 975, 994, 1026, 1043, 1065, 1083, 1147, 1178, 1207, 1242, 1270, 1316, 1361, 1387, 1398, 1408, 1424, 1437, 1472, 1501, 1505, 1520, 1526, 1660, 2260, 3024, 3028, 3034, 3046, 3109, 3115, 3119, 3123, 3134, 3507, 3594, 3824, 3845
Zero-point energy: 5.488 eV
Entropy at 298.15 K (vibrations below 60 cm^-1 counted as 60): 457.2 J/(mol K)
Rotational constants (GHz): 1.344, 0.908, 0.717

## CC(C)CC(=O)[C@@H](O)F, C6H11FO2

Harmonic vibrations (cm^-1): 36, 60, 103, 140, 221, 229, 259, 308, 319, 358, 406, 432, 534, 546, 584, 741, 848, 851, 912, 935, 978, 986, 1016, 1083, 1129, 1180, 1198, 1209, 1258, 1316, 1346, 1372, 1377, 1408, 1415, 1425, 1450, 1488, 1496, 1502, 1513, 1521, 1781, 3018, 3028, 3030, 3051, 3063, 3100, 3101, 3106, 3115, 3129, 3694
Zero-point energy: 4.569 eV
Entropy at 298.15 K (vibrations below 60 cm^-1 counted as 60): 416.6 J/(mol K)
Rotational constants (GHz): 3.220, 0.840, 0.725

## O=C(NCO)NCBr, C3H7BrN2O2

Harmonic vibrations (cm^-1): 37, 64, 107, 127, 240, 294, 313, 405, 467, 513, 540, 591, 609, 703, 791, 870, 986, 1063, 1085, 1093, 1197, 1220, 1266, 1288, 1314, 1412, 1444, 1475, 1506, 1517, 1560, 1765, 3084, 3141, 3152, 3224, 3619, 3634, 3796
Zero-point energy: 3.193 eV
Entropy at 298.15 K (vibrations below 60 cm^-1 counted as 60): 403.6 J/(mol K)
Rotational constants (GHz): 3.058, 0.571, 0.530

## CC(=O)N/C=C(/Cl)C1CC1, C7H10ClNO

Harmonic vibrations (cm^-1): 36, 50, 78, 84, 103, 179, 216, 287, 301, 343, 420, 495, 519, 558, 621, 633, 734, 804, 837, 881, 919, 943, 978, 1008, 1046, 1058, 1061, 1090, 1132, 1140, 1208, 1214, 1226, 1263, 1318, 1404, 1411, 1474, 1476, 1495, 1514, 1519, 1719, 1768, 3056, 3132, 3142, 3145, 3156, 3162, 3232, 3237, 3251, 3651
Zero-point energy: 4.385 eV
Entropy at 298.15 K (vibrations below 60 cm^-1 counted as 60): 442.6 J/(mol K)
Rotational constants (GHz): 1.775, 0.637, 0.485